# Geometry (calculated, isolated molecules, Å, at the energy minimum)

## CCN(C=O)Cc1ccc(C#N)cc1, C11H12N2O

Rotational constants (GHz): 1.435, 0.350, 0.305

26
CCN(C=O)Cc1ccc(C#N)cc1
N -1.1956 -1.2677 -0.4625
C -3.0349 -1.0112 1.1806
H 3.6651 0.2481 -1.0469
C 1.5214 0.1264 -1.0708
H -0.9163 -0.7781 1.5369
C -0.8816 -2.3526 -1.2110
C 1.5796 2.2533 0.7305
H -1.0124 -0.0471 -2.1017
H 1.6124 3.0778 1.4274
C 2.7379 0.6510 -0.6668
H -3.2743 -1.1227 2.2370
H -1.8126 0.7034 -0.7141
N 5.0373 2.7182 0.9923
C -0.9886 0.0593 -1.0192
H 1.4861 -0.6968 -1.7719
H -3.7031 -1.6485 0.6045
H -1.0597 -3.2963 -0.6752
C -1.5850 -1.3934 0.9302
C 2.7678 1.7179 0.2365
C 0.3655 1.7187 0.3175
H -1.4168 -2.4289 1.2244
C 0.3244 0.6574 -0.5823
H -0.5581 2.1366 0.6963
H -3.2291 0.0239 0.9041
C 4.0247 2.2691 0.6538
O -0.4543 -2.3178 -2.3496

## CCN(C=O)Cc1ccncc1, C9H12N2O

Rotational constants (GHz): 1.529, 0.624, 0.497

24
CCN(C=O)Cc1ccncc1
H -0.4364 -1.4088 -3.3537
H -0.0993 0.9451 -2.5959
C 1.9932 0.0022 2.5700
C 1.2388 -0.6934 1.6291
H 0.1796 2.6311 3.1076
C -2.1407 0.6594 -1.1966
N 1.6284 1.1728 3.0921
C 0.1303 0.1131 -1.9308
C -0.8246 -0.8470 0.1710
H 1.2755 -0.9662 -3.3989
H -0.3823 -1.8059 -0.0990
C -0.3581 1.0681 1.7386
C 0.4233 -1.1381 -2.7431
N -0.9944 -0.0435 -1.0266
C 0.0340 -0.1550 1.1980
H -2.1370 1.2423 -2.1294
C 0.4649 1.6828 2.6712
H -1.8213 -1.0238 0.5717
O -3.0836 0.6621 -0.4284
H 1.0080 0.4028 -1.3482
H 0.6653 -1.9832 -2.1007
H -1.2926 1.5246 1.4406
H 1.5929 -1.6408 1.2444
H 2.9362 -0.4008 2.9170

## CN(C)CN(C=O)CC1CCC1, C9H18N2O

Rotational constants (GHz): 1.189, 0.643, 0.510

30
CN(C)CN(C=O)CC1CCC1
C -1.2528 0.8789 -1.3225
H 2.7779 -0.8085 0.0419
H -1.5781 0.6315 -2.3458
C 0.9088 1.1899 -0.1056
C 0.8487 0.1594 -2.3097
H 1.8613 -1.5313 2.8851
H 2.7737 1.2098 1.8650
H -2.3281 -1.9020 0.1711
O 2.0537 0.0129 -2.3644
H 1.8918 1.5041 -0.4576
C -1.8245 -1.3355 -0.6098
N 0.1730 0.7059 -1.2670
H 1.5045 0.9426 3.0784
H 0.0908 -0.1604 1.3462
N -1.9521 0.0841 -0.3304
H -2.2698 -1.6080 -1.5795
H -1.5000 1.9262 -1.1344
H 0.1801 -0.1426 -3.1299
H -0.7744 -1.6199 -0.6186
C 1.0707 0.1602 0.9921
C -3.3506 0.4713 -0.2881
H -3.8593 -0.0974 0.4874
H 1.5267 -1.9973 0.4431
C 2.4667 -0.9269 2.2113
H -3.8673 0.2876 -1.2430
C 1.9764 0.5375 2.1856
H 3.5183 -1.1064 2.4207
H -3.4339 1.5304 -0.0491
C 1.9892 -1.0605 0.7490
H 0.3784 2.0642 0.2786

## CN(C)CN(C=O)C[C@H]1CO1, C7H14N2O2

Rotational constants (GHz): 1.320, 0.805, 0.555

25
CN(C)CN(C=O)C[C@H]1CO1
H 2.5083 2.4158 -0.8907
H 0.2764 3.1142 -1.4027
C 0.2901 0.5747 0.7584
H 2.7791 0.9670 0.0838
O 0.8462 -2.6640 0.3909
H 0.6736 -3.2202 -1.6536
H 2.2002 2.4604 0.8539
C -2.1135 0.1861 0.9887
H -1.2302 -2.8355 0.7822
C 0.2986 -3.4589 -0.6660
H 0.1930 -4.5106 -0.4369
H -0.1075 -0.8896 -1.3264
H -2.0308 1.0067 1.7166
H -1.0998 2.2109 -0.7698
H -1.8403 -1.2228 -1.0772
H -0.1228 3.2148 0.3247
C -0.0884 2.5460 -0.5497
O -3.1640 -0.3790 0.7531
C -0.8663 -1.1626 -0.5941
C -0.5311 -2.4826 0.0324
H 0.0859 1.1621 1.6671
N 0.7777 1.4020 -0.3271
H 1.0585 -0.1625 0.9910
N -0.9286 -0.1072 0.4010
C 2.1357 1.8349 -0.0496